Computed conformers of C=Cc1c[nH]c(COc2cc(NO)nnn2)c1 (gas phase, atoms numbered as in the SMILES, hydrogens last, machine-learned potential, ±0.1 kcal/mol):

| conformer | shape | relative energy (kcal/mol) |
| --- | --- | --- |
| 1 | C1-C2-C3-C4 179°; N5-C6-C7-O8 82°; C6-C7-O8-C9 -79°; C7-O8-C9-C10 -178°; C10-C11-N12-O13 -26°; hydrogen bond N5-H···N16 2.22 Å | 0.00 |
| 2 | C1-C2-C3-C4 -6°; N5-C6-C7-O8 -81°; C6-C7-O8-C9 80°; C7-O8-C9-C10 177°; C10-C11-N12-O13 -26°; hydrogen bond N5-H···N16 2.21 Å | 0.94 |
| 3 | C1-C2-C3-C4 8°; N5-C6-C7-O8 81°; C6-C7-O8-C9 -80°; C7-O8-C9-C10 -177°; C10-C11-N12-O13 -26°; hydrogen bond N5-H···N16 2.21 Å | 0.99 |